Calculated reaction enthalpies from bond strengths (isolated molecules, 298.15 K, bond dissociation enthalpies in kJ/mol, machine-learned potential, ±2 kJ/mol):

CC#CC=CC=CO + Cl -> OC=CCl + C=CC#CC; broken C-C in CC#CC=CC=CO 507, Cl-H in Cl 431; formed C-Cl in OC=CCl 409, C-H in C=CC#CC 472; ΔH 938 - 881 = 57 kJ/mol

CC#CCC(=O)N=[N+]=[N-] + CCl -> CCC(=O)N=[N+]=[N-] + CC#CCl; broken C-C in CC#CCC(=O)N=[N+]=[N-] 491, C-Cl in CCl 350; formed C-C in CCC(=O)N=[N+]=[N-] 359, C-Cl in CC#CCl 459; ΔH 841 - 818 = 23 kJ/mol

C=CCC(O)CC#N + Cl -> N#CCC(O)Cl + C=CC; broken C-C in C=CCC(O)CC#N 313, Cl-H in Cl 431; formed C-Cl in N#CCC(O)Cl 345, C-H in C=CC 366; ΔH 744 - 711 = 33 kJ/mol

CCCSC(=O)CF + O -> CCCO + O=C(S)CF; broken C-S in CCCSC(=O)CF 329, O-H in O 496; formed C-O in CCCO 393, S-H in O=C(S)CF 373; ΔH 825 - 766 = 59 kJ/mol

C#CCC(=O)c1cccc(Br)c1 + ClCl -> C#CC(Cl)C(=O)c1cccc(Br)c1 + Cl; broken C-H in C#CCC(=O)c1cccc(Br)c1 358, Cl-Cl in ClCl 242; formed C-Cl in C#CC(Cl)C(=O)c1cccc(Br)c1 267, H-Cl in Cl 431; ΔH 600 - 698 = -98 kJ/mol

CC(=O)Oc1c(N)cccc1C#N + [H][H] -> CC(=O)Oc1ccccc1N + C#N; broken C-C in CC(=O)Oc1c(N)cccc1C#N 565, H-H in [H][H] 435; formed C-H in CC(=O)Oc1ccccc1N 479, C-H in C#N 528; ΔH 1000 - 1007 = -7 kJ/mol

CC(=O)OC1CCN(F)C1 + Cl -> CC(=O)OCl + FN1CCCC1; broken O-C in CC(=O)OC1CCN(F)C1 369, Cl-H in Cl 431; formed O-Cl in CC(=O)OCl 197, C-H in FN1CCCC1 410; ΔH 800 - 607 = 193 kJ/mol